## Computed electron affinities of radicals (isolated molecules, 298.15 K, machine-learned potential, ±0.4 kcal/mol)

radical: anion; electron affinity (kcal/mol)
- N#Cc1ccc(CC([NH])(C#N)C=O)cc1: N#Cc1ccc(CC([NH-])(C#N)C=O)cc1; 64.5
- C#CC(C)([O])C#N: C#CC(C)([O-])C#N; 74.3
- [C]#CC(C)(O)C#N: [C-]#CC(C)(O)C#N; 88.3